Distorted molecules, calculated forces (eV/Å, ±0.009) and positions (Å). Atoms in the order of the SMILES, hydrogens last

C=CCC(=O)/C=C\[C@@H](O)SC:

Energy above the relaxed shape: 4.508 eV

atom,Fx (eV/Å),Fy (eV/Å),Fz (eV/Å),x (Å),y (Å),z (Å)
C1,0.890,-0.502,0.401,3.091,-2.542,1.342
C2,-2.348,-1.371,-1.109,1.889,-2.185,0.898
C3,3.773,-0.592,2.826,1.060,-0.995,1.370
C4,-1.028,-2.493,-2.491,0.529,-0.116,0.355
O5,0.318,1.488,2.076,0.470,-0.582,-0.827
C6,-2.392,4.653,-7.554,-0.184,0.974,0.899
C7,1.479,-2.213,8.736,-0.791,2.016,-0.032
C8,0.107,-2.000,-3.036,-0.883,2.212,-1.390
O9,-3.419,17.228,-5.074,0.100,1.530,-2.137
S10,0.026,-2.094,0.116,-2.679,1.897,-1.797
C11,7.820,4.927,5.683,-2.699,0.027,-1.465
H12,-0.458,1.713,1.049,3.546,-3.504,0.913
H13,-0.392,-1.061,-1.457,3.590,-1.921,2.161
H14,1.604,1.879,1.281,1.280,-2.937,0.202
H15,-1.056,-0.599,0.324,0.229,-1.334,1.942
H16,-0.706,-0.751,-1.790,1.632,-0.426,2.231
H17,0.007,0.368,2.868,-0.265,1.203,1.881
H18,0.232,-1.096,-0.635,-1.211,2.874,0.569
H19,1.326,0.875,-1.035,-1.035,3.262,-1.509
H20,2.007,-14.862,4.719,0.230,0.771,-1.933
H21,-8.282,-3.293,-2.077,-3.538,-0.320,-1.619
H22,-0.197,0.435,-3.256,-2.519,-0.132,-0.239
H23,0.691,-0.638,-0.566,-1.893,-0.382,-2.004

C=C[C@@H](O/C=C/CN)c1ccncc1:

Energy above the relaxed shape: 8.119 eV

atom,Fx (eV/Å),Fy (eV/Å),Fz (eV/Å),x (Å),y (Å),z (Å)
C1,-5.900,-10.933,1.463,1.555,0.499,3.536
C2,1.997,3.683,1.237,0.969,-0.409,2.635
C3,3.166,9.486,-3.576,0.641,-0.368,1.241
O4,-2.799,-0.356,11.537,1.317,-1.336,0.451
C5,1.063,4.631,-13.753,1.357,-1.264,-0.733
C6,0.778,-5.378,7.836,1.192,-0.055,-1.700
C7,-0.723,2.334,-1.260,1.609,-0.169,-3.045
N8,-0.511,-1.216,-2.096,0.454,-0.129,-3.902
C9,3.196,-7.802,0.847,-0.852,0.202,0.881
C10,-1.322,-3.300,-0.803,-1.313,1.455,0.976
C11,4.515,10.110,2.795,-2.710,1.449,0.649
N12,-3.179,-3.936,-1.641,-3.448,0.568,0.260
C13,1.389,-3.006,0.427,-2.916,-0.655,0.225
C14,-5.857,15.700,-0.698,-1.626,-1.058,0.626
H15,1.030,1.777,-1.715,1.343,0.029,4.587
H16,3.187,6.302,-1.538,1.954,1.328,3.333
H17,-1.831,-4.246,3.763,0.416,-1.207,2.797
H18,-1.326,-2.529,-0.413,1.300,0.766,1.019
H19,-0.012,-0.238,-1.096,1.816,-2.171,-1.085
H20,-0.288,0.548,-0.678,0.948,0.817,-1.119
H21,1.017,-1.026,0.033,2.141,-1.039,-3.295
H22,-0.030,-0.972,-0.241,2.190,0.762,-3.265
H23,0.290,-0.926,0.508,-0.331,-0.680,-3.605
H24,-0.304,2.303,-0.147,0.018,0.737,-3.934
H25,0.256,1.794,0.262,-0.619,2.171,1.278
H26,-0.961,-1.969,-0.515,-2.989,2.573,0.769
H27,-1.035,-0.737,-0.418,-3.552,-1.424,-0.108
H28,4.193,-10.099,-0.118,-1.281,-1.889,0.622